Bond dissociation enthalpies, computed (isolated molecules, 298.15 K, some bonds left out, ±0.5 kcal/mol)

C=CCC(O)CC=C:

bond	radicals formed	bond dissociation enthalpy (kcal/mol)
C-C	[CH]=C + [CH2]C(O)CC=C	101.5
C-C	[CH2]C=C + C=CC[CH]O	72.2
C-O	C=CC[CH]CC=C + [OH]	97.3
C-H	[CH]=CCC(O)CC=C + [H]	111.3
C-H	C=[C]CC(O)CC=C + [H]	107.8
C-H	C=C[CH]C(O)CC=C + [H]	87.6
C-H	C=CC[C](O)CC=C + [H]	94.1
O-H	C=CCC([O])CC=C + [H]	107.3

C=CCC(O)CCN:

bond	radicals formed	bond dissociation enthalpy (kcal/mol)
C-C	[CH]=C + [CH2]C(O)CCN	99.9
C-C	[CH2]C=C + NCC[CH]O	68.9
C-O	C=CC[CH]CCN + [OH]	97.8
C-C	C=CC[CH]O + [CH2]CN	87.2
C-C	[CH2]C(O)CC=C + [CH2]N	83.6
C-N	[CH2]CC(O)CC=C + [NH2]	86.0
C-H	[CH]=CCC(O)CCN + [H]	110.3
C-H	C=[C]CC(O)CCN + [H]	105.8
C-H	C=C[CH]C(O)CCN + [H]	85.9
C-H	C=CC[C](O)CCN + [H]	90.7
O-H	C=CCC([O])CCN + [H]	107.2
C-H	C=CCC(O)[CH]CN + [H]	99.2
C-H	C=CCC(O)C[CH]N + [H]	91.7
N-H	C=CCC(O)CC[NH] + [H]	100.4

C=CCC(O)CCO:

bond	radicals formed	bond dissociation enthalpy (kcal/mol)
C-C	[CH]=C + [CH2]C(O)CCO	100.8
C-C	[CH2]C=C + O[CH]CCO	70.2
C-O	C=CC[CH]CCO + [OH]	96.9
C-C	C=CC[CH]O + [CH2]CO	86.7
C-C	[CH2]C(O)CC=C + [CH2]O	87.4
C-O	[CH2]CC(O)CC=C + [OH]	94.0
C-H	[CH]=CCC(O)CCO + [H]	110.2
C-H	C=[C]CC(O)CCO + [H]	107.6
C-H	C=C[CH]C(O)CCO + [H]	86.8
C-H	C=CC[C](O)CCO + [H]	93.0
O-H	C=CCC([O])CCO + [H]	105.9
C-H	C=CCC(O)[CH]CO + [H]	100.3
C-H	C=CCC(O)C[CH]O + [H]	91.4
O-H	C=CCC(O)CC[O] + [H]	104.5

C=CCC(O)COC:

bond	radicals formed	bond dissociation enthalpy (kcal/mol)
C-C	[CH]=C + [CH2]C(O)COC	101.3
C-C	[CH2]C=C + COC[CH]O	72.4
C-O	C=CC[CH]COC + [OH]	98.1
C-C	C=CC[CH]O + [CH2]OC	84.1
C-O	[CH2]C(O)CC=C + C[O]	87.1
C-O	C=CCC(O)C[O] + [CH3]	83.8
C-H	[CH]=CCC(O)COC + [H]	111.1
C-H	C=[C]CC(O)COC + [H]	107.8
C-H	C=C[CH]C(O)COC + [H]	86.5
C-H	C=CC[C](O)COC + [H]	94.5
O-H	C=CCC([O])COC + [H]	107.7
C-H	C=CCC(O)[CH]OC + [H]	96.4
C-H	[CH2]OCC(O)CC=C + [H]	96.7

C=CCC(O)COO:

bond	radicals formed	bond dissociation enthalpy (kcal/mol)
C-C	[CH]=C + [CH2]C(O)COO	101.1
C-C	[CH2]C=C + O[CH]COO	72.0
C-O	C=CC[CH]COO + [OH]	97.4
C-O	[CH2]C(O)CC=C + [O]O	71.1
O-O	C=CCC(O)C[O] + [OH]	43.9
C-H	[CH]=CCC(O)COO + [H]	110.9
C-H	C=[C]CC(O)COO + [H]	107.9
C-H	C=C[CH]C(O)COO + [H]	87.4
C-H	C=CC[C](O)COO + [H]	94.6
O-H	C=CCC([O])COO + [H]	107.3
O-H	C=CCC(O)CO[O] + [H]	85.8

C=CCC(O)CS:

bond	radicals formed	bond dissociation enthalpy (kcal/mol)
C-C	[CH]=C + [CH2]C(O)CS	101.4
C-C	[CH2]C=C + O[CH]CS	71.6
C-O	C=CC[CH]CS + [OH]	96.2
C-C	C=CC[CH]O + [CH2]S	81.3
C-S	[CH2]C(O)CC=C + [SH]	76.4
C-H	[CH]=CCC(O)CS + [H]	111.0
C-H	C=[C]CC(O)CS + [H]	107.8
C-H	C=C[CH]C(O)CS + [H]	88.1
C-H	C=CC[C](O)CS + [H]	93.5
O-H	C=CCC([O])CS + [H]	107.3
C-H	C=CCC(O)[CH]S + [H]	94.6
S-H	C=CCC(O)C[S] + [H]	87.2

CC(=O)CC(O)CBr:

bond	radicals formed	bond dissociation enthalpy (kcal/mol)
C-C	[CH3] + O=[C]CC(O)CBr	86.3
C-C	C[C]=O + [CH2]C(O)CBr	85.5
C-C	[CH2]C(C)=O + O[CH]CBr	79.3
C-O	CC(=O)C[CH]CBr + [OH]	95.1
C-C	CC(=O)C[CH]O + [CH2]Br	86.5
C-Br	[CH2]C(O)CC(C)=O + [Br]	71.9
C-H	[CH2]C(=O)CC(O)CBr + [H]	96.4
C-H	CC(=O)[CH]C(O)CBr + [H]	94.3
C-H	CC(=O)C[C](O)CBr + [H]	87.9
O-H	CC(=O)CC([O])CBr + [H]	108.5
C-H	CC(=O)CC(O)[CH]Br + [H]	100.1

CC(=O)NCC(O)CF:

bond	radicals formed	bond dissociation enthalpy (kcal/mol)
C-C	[CH3] + O=[C]NCC(O)CF	89.9
C-N	C[C]=O + [NH]CC(O)CF	97.8
C-N	CC([NH])=O + [CH2]C(O)CF	98.8
C-C	[CH2]NC(C)=O + O[CH]CF	83.1
C-O	CC(=O)NC[CH]CF + [OH]	99.5
C-C	CC(=O)NC[CH]O + [CH2]F	87.3
C-F	[CH2]C(O)CNC(C)=O + [F]	114.5
C-H	[CH2]C(=O)NCC(O)CF + [H]	98.8
N-H	CC(=O)[N]CC(O)CF + [H]	108.2
C-H	CC(=O)N[CH]C(O)CF + [H]	94.8
C-H	CC(=O)NC[C](O)CF + [H]	91.9
O-H	CC(=O)NCC([O])CF + [H]	109.0
C-H	CC(=O)NCC(O)[CH]F + [H]	101.0